Calculated conformers (gas phase, atoms numbered as in the SMILES, hydrogens last, machine-learned potential, ±0.1 kcal/mol)

OB(O)Cc1cccc(CF)c1:

{"conformer": "1", "shape": "H13-O1-B2-O3 -180°; O1-B2-O3-H14 0°; O1-B2-C4-C5 -2°; B2-C4-C5-C6 78°; C8-C9-C10-F11 -91°", "relative_energy_kcal_per_mol": 0.00}
{"conformer": "2", "shape": "H13-O1-B2-O3 -179°; O1-B2-O3-H14 0°; O1-B2-C4-C5 -11°; B2-C4-C5-C6 -95°; C8-C9-C10-F11 -97°", "relative_energy_kcal_per_mol": 0.16}
{"conformer": "3", "shape": "H13-O1-B2-O3 -180°; O1-B2-O3-H14 180°; O1-B2-C4-C5 -175°; B2-C4-C5-C6 -85°; C8-C9-C10-F11 -91°", "relative_energy_kcal_per_mol": 2.35}

OB(O)Cc1cccc(F)c1:

{"conformer": "1", "shape": "H12-O1-B2-O3 0°; O1-B2-O3-H13 180°; O1-B2-C4-C5 -172°; B2-C4-C5-C6 -79°", "relative_energy_kcal_per_mol": 0.00}
{"conformer": "2", "shape": "H12-O1-B2-O3 0°; O1-B2-O3-H13 180°; O1-B2-C4-C5 179°; B2-C4-C5-C6 86°", "relative_energy_kcal_per_mol": 0.06}
{"conformer": "3", "shape": "H12-O1-B2-O3 0°; O1-B2-O3-H13 179°; O1-B2-C4-C5 -173°; B2-C4-C5-C6 97°", "relative_energy_kcal_per_mol": 0.06}

OCCCc1cccc(OC(F)(F)F)c1:

{"conformer": "1", "shape": "H16-O1-C2-C3 178°; O1-C2-C3-C4 -57°; C2-C3-C4-C5 -58°; C3-C4-C5-C6 -84°; C8-C9-O10-C11 177°", "relative_energy_kcal_per_mol": 0.00}
{"conformer": "2", "shape": "H16-O1-C2-C3 -180°; O1-C2-C3-C4 58°; C2-C3-C4-C5 60°; C3-C4-C5-C6 80°; C8-C9-O10-C11 0°", "relative_energy_kcal_per_mol": 0.27}
{"conformer": "3", "shape": "H16-O1-C2-C3 -178°; O1-C2-C3-C4 -59°; C2-C3-C4-C5 -61°; C3-C4-C5-C6 101°; C8-C9-O10-C11 -177°", "relative_energy_kcal_per_mol": 0.31}
{"conformer": "4", "shape": "H16-O1-C2-C3 179°; O1-C2-C3-C4 59°; C2-C3-C4-C5 60°; C3-C4-C5-C6 -101°; C8-C9-O10-C11 -2°", "relative_energy_kcal_per_mol": 0.39}
{"conformer": "5", "shape": "H16-O1-C2-C3 -179°; O1-C2-C3-C4 62°; C2-C3-C4-C5 179°; C3-C4-C5-C6 85°; C8-C9-O10-C11 179°", "relative_energy_kcal_per_mol": 0.99}